Geometry (computed, isolated molecules, Å, at the energy minimum):

30
C9H16ClF2NO
H 3.115 1.878 1.245
H 1.443 2.277 1.614
H 1.716 -2.212 -0.550
H 1.086 2.430 -0.956
H 0.296 -0.278 1.482
H -2.106 0.156 1.817
N 0.188 -1.139 -1.760
H 1.476 1.031 -1.970
C -0.873 1.003 0.255
C 2.125 1.451 1.403
C -2.173 0.383 0.752
F -1.567 -2.981 -0.672
H -0.200 -1.963 -2.205
H -0.985 1.297 -0.790
H -0.349 -0.350 -2.095
H 2.167 0.812 2.285
H -0.679 1.920 0.814
O 0.998 -2.258 0.087
F -2.671 -0.607 -1.315
Cl -3.936 -1.667 0.623
C -1.293 -1.883 0.111
C 0.295 0.034 0.431
H 2.757 1.943 -1.182
C 1.742 1.565 -1.061
H 2.382 -0.153 0.033
H -1.208 -2.215 1.146
H -3.025 1.045 0.604
C 1.675 0.667 0.172
C -2.452 -0.903 0.009
C 0.057 -1.284 -0.328

Structure: CC(C)[C@H]1CC[C@](F)(Cl)[C@@H](F)[C@]1(N)O

30
C9H16ClF2NO
O 0.984 1.217 1.411
C -0.147 -1.559 0.819
H -2.086 1.945 -1.688
F 0.171 3.154 -2.350
H -2.074 -1.124 1.725
H -0.805 -3.624 0.797
C -0.691 -2.792 0.102
H -1.562 0.904 0.523
H -2.096 -0.309 -0.629
C -0.057 2.384 -1.241
H 0.290 -0.834 -1.145
H 1.996 2.429 -0.575
H -0.894 0.894 -2.461
C 1.255 1.691 -0.882
C -1.031 -1.239 2.024
H 3.177 0.478 0.358
H 0.853 -1.803 1.183
H -1.673 -2.590 -0.331
H 2.568 -0.687 -0.608
H -0.734 -0.324 2.533
H -0.027 -3.110 -0.701
H -0.986 -2.059 2.740
C -1.288 0.385 -0.396
C 1.161 0.568 0.172
N 2.406 -0.169 0.245
F 1.695 1.093 -2.057
H 1.266 0.582 2.076
Cl -0.519 3.498 0.064
C -1.161 1.395 -1.528
C 0.009 -0.394 -0.181

Structure: CC(C)[C@H]1CC[C@@](F)(Cl)[C@H](F)[C@@]1(N)O

23
C8H11NO3
C -1.203 -1.731 0.306
H 0.353 1.013 2.736
H 2.700 0.660 0.810
C 1.056 1.847 0.264
H -2.287 -1.718 0.354
H 1.828 0.092 3.082
O -0.798 -1.555 -1.065
C -0.826 -0.335 -3.068
O -2.155 0.233 -1.143
H -1.421 0.400 -3.599
H -0.793 -2.692 0.592
H -0.835 -1.288 -3.590
C 0.612 -0.824 1.628
C 1.934 1.275 1.284
N -0.673 -0.727 1.163
C 1.153 0.420 2.295
O 1.281 -1.832 1.506
C 0.277 2.298 -0.538
H -0.416 2.687 -1.243
H 2.443 2.080 1.811
C -1.354 -0.496 -1.677
H 0.207 0.003 -3.006
H -1.085 0.189 1.094

Structure: C#CCCC(=O)NCOC(C)=O

31
C9H16N2O4
H -3.328 -0.954 -0.007
N 2.081 2.622 -1.381
C 2.621 1.726 0.836
H 2.210 3.319 -2.092
H -3.784 -0.747 1.681
O 3.888 3.406 -0.260
C 2.921 2.672 -0.322
H -4.177 -2.240 0.832
C -2.094 -2.073 1.395
C 0.331 -1.455 -2.774
C 0.310 0.937 0.931
H 0.290 -1.005 -3.759
H 1.351 -1.770 -2.556
H -1.358 -0.369 2.502
H 2.294 2.339 1.674
H -1.551 0.377 0.143
O -0.080 1.904 1.555
H 1.837 -0.100 0.077
H -0.111 -1.524 2.049
H 3.558 1.247 1.109
H -2.252 -2.668 2.296
O -0.162 -1.004 -0.520
C -0.107 -0.453 -1.751
H 1.213 2.117 -1.357
C -3.419 -1.468 0.950
C -0.675 -0.147 0.521
O -0.363 0.705 -1.965
N 1.605 0.733 0.585
H -1.724 -2.759 0.632
H -0.304 -2.336 -2.728
C -1.022 -1.032 1.703

Structure: CCC[C@H](OC(C)=O)C(=O)NCC(N)=O